Calculated enthalpies of isomers (isolated molecules, 298.15 K, ±0.3 kcal/mol):

C12H13NO3

isomer	relative enthalpy (kcal/mol)
CC(=O)N[C@@H]1C[C@H](c2ccccc2)OC1=O	0.0
CC(=O)N[C@@H]1C[C@@H](c2ccccc2)OC1=O	0.5

C11H12O3S

isomer	relative enthalpy (kcal/mol)
C=C[C@@H](OC/C=C/c1cccs1)C(=O)O	0.0
C=C[C@@H](OC/C=C\c1cccs1)C(=O)O	2.0